Electron affinities of radicals, calculated (isolated molecules, 298.15 K, ±2 kJ/mol)

| radical | anion | electron affinity (kJ/mol) |
| --- | --- | --- |
| [C]#CCC1CCOC1=O | [C-]#CCC1CCOC1=O | 311 |
| C#CC[C]1CCOC1=O | C#CC[C-]1CCOC1=O | 178 |
| [CH2]C(=O)NC(N)Cc1ccncc1 | [CH2-]C(=O)NC(N)Cc1ccncc1 | 196 |
| CC(=O)NC([NH])Cc1ccncc1 | CC(=O)NC([NH-])Cc1ccncc1 | 179 |
| Fc1cccnc1[S] | Fc1cccnc1[S-] | 266 |
| Cc1ccn(C([NH])=O)c1 | Cc1ccn(C([NH-])=O)c1 | 318 |